## Bond strengths, calculated (gas phase, 298.15 K, ±0.02 eV)

### CSC1CCCC1[N+](=O)[O-]

| bond | radicals formed | bond dissociation enthalpy (eV) |
| --- | --- | --- |
| C-S | [CH3] + O=[N+]([O-])C1CCCC1[S] | 3.273 |
| C-S | C[S] + O=[N+]([O-])C1[CH]CCC1 | 3.052 |
| C-H | [CH2]SC1CCCC1[N+](=O)[O-] + [H] | 4.088 |
| C-H | CS[C]1CCCC1[N+](=O)[O-] + [H] | 3.882 |
| C-H | CSC1[CH]CCC1[N+](=O)[O-] + [H] | 4.263 |
| C-H | CSC1C[CH]CC1[N+](=O)[O-] + [H] | 4.263 |
| C-H | CSC1CC[CH]C1[N+](=O)[O-] + [H] | 4.244 |
| C-H | CSC1CCC[C]1[N+](=O)[O-] + [H] | 4.071 |
| C-N | CSC1[CH]CCC1 + O=[N+][O-] | 2.621 |

### ClC1CCCC1Cc1ccccc1

| bond | radicals formed | bond dissociation enthalpy (eV) |
| --- | --- | --- |
| C-Cl | [Cl] + [CH]1CCCC1Cc1ccccc1 | 3.678 |
| C-C | ClC1[CH]CCC1 + [CH2]c1ccccc1 | 3.227 |
| C-C | [CH2]C1CCCC1Cl + [c]1ccccc1 | 4.516 |
| C-H | Cl[C]1CCCC1Cc1ccccc1 + [H] | 4.137 |
| C-H | ClC1[CH]CCC1Cc1ccccc1 + [H] | 4.162 |
| C-H | ClC1C[CH]CC1Cc1ccccc1 + [H] | 4.207 |
| C-H | ClC1CC[CH]C1Cc1ccccc1 + [H] | 4.227 |
| C-H | ClC1CCC[C]1Cc1ccccc1 + [H] | 4.047 |
| C-H | ClC1CCCC1[CH]c1ccccc1 + [H] | 3.886 |
| C-H | ClC1CCCC1Cc1[c]cccc1 + [H] | 4.894 |
| C-H | ClC1CCCC1Cc1c[c]ccc1 + [H] | 4.878 |
| C-H | ClC1CCCC1Cc1cc[c]cc1 + [H] | 4.894 |

### FC(F)(F)C1CCCC1Br

| bond | radicals formed | bond dissociation enthalpy (eV) |
| --- | --- | --- |
| C-F | [F] + F[C](F)C1CCCC1Br | 5.532 |
| C-C | F[C](F)F + BrC1[CH]CCC1 | 4.061 |
| C-Br | FC(F)(F)C1[CH]CCC1 + [Br] | 2.947 |
| C-H | FC(F)(F)[C]1CCCC1Br + [H] | 4.133 |
| C-H | FC(F)(F)C1[CH]CCC1Br + [H] | 4.239 |
| C-H | FC(F)(F)C1C[CH]CC1Br + [H] | 4.246 |
| C-H | FC(F)(F)C1CC[CH]C1Br + [H] | 4.182 |
| C-H | FC(F)(F)C1CCC[C]1Br + [H] | 4.181 |

### FC(F)(F)C1CCCC1Cc1ccccc1

| bond | radicals formed | bond dissociation enthalpy (eV) |
| --- | --- | --- |
| C-F | [F] + F[C](F)C1CCCC1Cc1ccccc1 | 5.550 |
| C-C | F[C](F)F + [CH]1CCCC1Cc1ccccc1 | 4.330 |
| C-C | FC(F)(F)C1[CH]CCC1 + [CH2]c1ccccc1 | 3.285 |
| C-C | [CH2]C1CCCC1C(F)(F)F + [c]1ccccc1 | 4.495 |
| C-H | FC(F)(F)[C]1CCCC1Cc1ccccc1 + [H] | 4.272 |
| C-H | FC(F)(F)C1[CH]CCC1Cc1ccccc1 + [H] | 4.249 |
| C-H | FC(F)(F)C1C[CH]CC1Cc1ccccc1 + [H] | 4.232 |
| C-H | FC(F)(F)C1CC[CH]C1Cc1ccccc1 + [H] | 4.223 |
| C-H | FC(F)(F)C1CCC[C]1Cc1ccccc1 + [H] | 4.155 |
| C-H | FC(F)(F)C1CCCC1[CH]c1ccccc1 + [H] | 3.852 |
| C-H | FC(F)(F)C1CCCC1Cc1[c]cccc1 + [H] | 4.877 |
| C-H | FC(F)(F)C1CCCC1Cc1c[c]ccc1 + [H] | 4.879 |
| C-H | FC(F)(F)C1CCCC1Cc1cc[c]cc1 + [H] | 4.897 |